Tautomeric equilibria (calculated, gas phase, 298.15 K, ±0.3 to 0.9 kcal/mol)

{"tautomer_a": "N=C(O)CSC=C(O)O", "tautomer_b": "NC(=O)CSCC(=O)O", "delta_h_a_to_b_kcal_per_mol": -32.4, "delta_g_a_to_b_kcal_per_mol": -32.3}
{"tautomer_a": "NC(=O)CSC=C(O)O", "tautomer_b": "NC(=O)CSCC(=O)O", "delta_h_a_to_b_kcal_per_mol": -16.8, "delta_g_a_to_b_kcal_per_mol": -16.8}
{"tautomer_a": "NC(O)=CSC=C(O)O", "tautomer_b": "NC(=O)CSCC(=O)O", "delta_h_a_to_b_kcal_per_mol": -39.9, "delta_g_a_to_b_kcal_per_mol": -39.2}
{"tautomer_a": "NC(O)=CSCC(=O)O", "tautomer_b": "NC(=O)CSCC(=O)O", "delta_h_a_to_b_kcal_per_mol": -20.3, "delta_g_a_to_b_kcal_per_mol": -19.6}
{"tautomer_a": "OC(NC1CNC2CCC2C1)=C1CCCCCCC1", "tautomer_b": "O=C(NC1CNC2CCC2C1)C1CCCCCCC1", "delta_h_a_to_b_kcal_per_mol": -22.3, "delta_g_a_to_b_kcal_per_mol": -22.9}
{"tautomer_a": "OC(=NC1CNC2CCC2C1)C1CCCCCCC1", "tautomer_b": "O=C(NC1CNC2CCC2C1)C1CCCCCCC1", "delta_h_a_to_b_kcal_per_mol": -13.8, "delta_g_a_to_b_kcal_per_mol": -14.9}
{"tautomer_a": "FC(F)c1cc(=NCc2ccnnc2)cc2[nH]cnnc1-2", "tautomer_b": "FC(F)c1cc(NCc2ccnnc2)cc2ncnnc12", "delta_h_a_to_b_kcal_per_mol": -18.5, "delta_g_a_to_b_kcal_per_mol": -18.0}
{"tautomer_a": "FC(F)c1cc(=NCc2ccnnc2)cc2nc[nH]nc1-2", "tautomer_b": "FC(F)c1cc(NCc2ccnnc2)cc2ncnnc12", "delta_h_a_to_b_kcal_per_mol": -12.2, "delta_g_a_to_b_kcal_per_mol": -11.7}
{"tautomer_a": "C=C(O)C1(NN)CC1", "tautomer_b": "CC(=O)C1(NN)CC1", "delta_h_a_to_b_kcal_per_mol": -12.7, "delta_g_a_to_b_kcal_per_mol": -13.0}
{"tautomer_a": "O=Cc1ccc2[nH]c(=O)[nH]c2c1", "tautomer_b": "O=Cc1ccc2nc(O)[nH]c2c1", "delta_h_a_to_b_kcal_per_mol": 11.0, "delta_g_a_to_b_kcal_per_mol": 11.2}
{"tautomer_a": "O=C1N=c2ccc(=CO)cc2N1", "tautomer_b": "O=Cc1ccc2nc(O)[nH]c2c1", "delta_h_a_to_b_kcal_per_mol": -17.9, "delta_g_a_to_b_kcal_per_mol": -17.7}
{"tautomer_a": "O=CC1C=CC2=NC(=O)NC2=C1", "tautomer_b": "O=Cc1ccc2nc(O)[nH]c2c1", "delta_h_a_to_b_kcal_per_mol": -24.7, "delta_g_a_to_b_kcal_per_mol": -23.8}
{"tautomer_a": "O=Cc1ccc2[nH]c(O)nc2c1", "tautomer_b": "O=Cc1ccc2nc(O)[nH]c2c1", "delta_h_a_to_b_kcal_per_mol": -0.4, "delta_g_a_to_b_kcal_per_mol": -0.4}
{"tautomer_a": "[SiH3]COC(S)=COc1ccccc1", "tautomer_b": "[SiH3]COC(=S)COc1ccccc1", "delta_h_a_to_b_kcal_per_mol": -14.6, "delta_g_a_to_b_kcal_per_mol": -13.1}
{"tautomer_a": "CC(=O)C(O)=C(O)OCc1ccccc1", "tautomer_b": "CC(=O)C(O)C(=O)OCc1ccccc1", "delta_h_a_to_b_kcal_per_mol": -11.6, "delta_g_a_to_b_kcal_per_mol": -11.1}
{"tautomer_a": "C=C(O)C(O)C(=O)OCc1ccccc1", "tautomer_b": "CC(=O)C(O)C(=O)OCc1ccccc1", "delta_h_a_to_b_kcal_per_mol": -11.3, "delta_g_a_to_b_kcal_per_mol": -11.7}
{"tautomer_a": "CC(=O)C(=O)C(O)OCc1ccccc1", "tautomer_b": "CC(=O)C(O)C(=O)OCc1ccccc1", "delta_h_a_to_b_kcal_per_mol": -17.7, "delta_g_a_to_b_kcal_per_mol": -17.1}
{"tautomer_a": "C=C(O)C(=O)C(O)OCc1ccccc1", "tautomer_b": "CC(=O)C(O)C(=O)OCc1ccccc1", "delta_h_a_to_b_kcal_per_mol": -25.5, "delta_g_a_to_b_kcal_per_mol": -26.0}
{"tautomer_a": "C=C(O)OC1CC(C=O)CO1", "tautomer_b": "CC(=O)OC1CC(C=O)CO1", "delta_h_a_to_b_kcal_per_mol": -25.4, "delta_g_a_to_b_kcal_per_mol": -25.6}
{"tautomer_a": "C=C(O)OC1CC(=CO)CO1", "tautomer_b": "CC(=O)OC1CC(C=O)CO1", "delta_h_a_to_b_kcal_per_mol": -33.4, "delta_g_a_to_b_kcal_per_mol": -34.1}
{"tautomer_a": "CC(=O)OC1CC(=CO)CO1", "tautomer_b": "CC(=O)OC1CC(C=O)CO1", "delta_h_a_to_b_kcal_per_mol": -8.4, "delta_g_a_to_b_kcal_per_mol": -8.2}
{"tautomer_a": "CC(C)(C)COC(=S)CC(=N)O", "tautomer_b": "CC(C)(C)COC(=S)CC(N)=O", "delta_h_a_to_b_kcal_per_mol": -12.5, "delta_g_a_to_b_kcal_per_mol": -12.6}
{"tautomer_a": "CC(C)(C)COC(=S)C=C(N)O", "tautomer_b": "CC(C)(C)COC(=S)CC(N)=O", "delta_h_a_to_b_kcal_per_mol": -4.3, "delta_g_a_to_b_kcal_per_mol": -5.0}
{"tautomer_a": "CC(C)(C)COC(S)=CC(=N)O", "tautomer_b": "CC(C)(C)COC(=S)CC(N)=O", "delta_h_a_to_b_kcal_per_mol": -23.6, "delta_g_a_to_b_kcal_per_mol": -23.7}
{"tautomer_a": "CC(C)(C)COC(S)=CC(N)=O", "tautomer_b": "CC(C)(C)COC(=S)CC(N)=O", "delta_h_a_to_b_kcal_per_mol": -8.0, "delta_g_a_to_b_kcal_per_mol": -8.1}
{"tautomer_a": "COC(O)=C1C=C(SC)N=N1", "tautomer_b": "COC(=O)c1cc(SC)[nH]n1", "delta_h_a_to_b_kcal_per_mol": -29.1, "delta_g_a_to_b_kcal_per_mol": -29.5}
{"tautomer_a": "COC(=O)c1cc(SC)n[nH]1", "tautomer_b": "COC(=O)c1cc(SC)[nH]n1", "delta_h_a_to_b_kcal_per_mol": 2.8, "delta_g_a_to_b_kcal_per_mol": 2.6}
{"tautomer_a": "COC(=O)C1C=C(SC)N=N1", "tautomer_b": "COC(=O)c1cc(SC)[nH]n1", "delta_h_a_to_b_kcal_per_mol": -29.4, "delta_g_a_to_b_kcal_per_mol": -29.2}
{"tautomer_a": "[C-]#[N+]CC(=C)O", "tautomer_b": "[C-]#[N+]CC(C)=O", "delta_h_a_to_b_kcal_per_mol": -10.6, "delta_g_a_to_b_kcal_per_mol": -11.2}
{"tautomer_a": "[C-]#[N+]C=C(C)O", "tautomer_b": "[C-]#[N+]CC(C)=O", "delta_h_a_to_b_kcal_per_mol": -3.9, "delta_g_a_to_b_kcal_per_mol": -4.6}
{"tautomer_a": "C=CC(C=C(O)O)OCC=Cc1ccco1", "tautomer_b": "C=CC(CC(=O)O)OCC=Cc1ccco1", "delta_h_a_to_b_kcal_per_mol": -21.6, "delta_g_a_to_b_kcal_per_mol": -22.6}